Enthalpies of isomers (computed, isolated molecules, 298.15 K)

**C7H12O2 (±0.008 eV)**

| isomer | enthalpy above the lowest of these (eV) |
| --- | --- |
| C=CCCO/C=C\CO | 0.082 |
| C=CCCO/C=C/CO | 0.000 |

**C5H6ClN3S (±0.02 eV)**

| isomer | enthalpy above the lowest of these (eV) |
| --- | --- |
| CSc1nncc(Cl)c1N | 0.099 |
| Cl[C@H]1CCc2n[nH]nc2S1 | 0.000 |

**C13H13N (±0.01 eV)**

| isomer | enthalpy above the lowest of these (eV) |
| --- | --- |
| C#CC/C(=C/c1ccncc1)C1CC1 | 0.007 |
| C#CC/C(=C\c1ccncc1)C1CC1 | 0.000 |

**C11H11FO (±0.01 eV)**

| isomer | enthalpy above the lowest of these (eV) |
| --- | --- |
| FC/C=C/C=C\C=C/c1ccco1 | 0.157 |
| FC/C=C/C=C/C=C\c1ccco1 | 0.073 |
| FC/C=C/C=C\C=C\c1ccco1 | 0.067 |
| FC/C=C/C=C/C=C/c1ccco1 | 0.000 |

**C12H20N3OP (±0.03 eV)**

| isomer | enthalpy above the lowest of these (eV) |
| --- | --- |
| CC(C)[C@H]1[C@H]2[C@H](C[C@H]2C#N)N1/C=N\OP(C)C | 1.394 |
| CP(C)[C@H]1CCCN(COc2ccnnc2)C1 | 0.265 |
| CP(C)NN[C@H]1CC[C@@H]1[C@H](O)c1ccncc1 | 0.262 |
| CP(C)C1(Nc2cccc(NO)n2)CCCC1 | 0.000 |

**C18H21N3S (±0.04 eV)**

| isomer | enthalpy above the lowest of these (eV) |
| --- | --- |
| NNc1ccc2cc(S)c(/C=N/[C@H]3C[C@H]4CCC[C@H]43)cc2c1 | 2.020 |
| C(=C\[C@H]1CCCCS1)/c1cc(CNc2ccccc2)cnn1 | 1.881 |
| Cc1ccc2ccc(Nc3cnc(C(C)C)s3)c(CN)c2c1 | 0.000 |